**Electron affinities of radicals (computed, isolated molecules, 298.15 K, machine-learned potential, ±1.8 kJ/mol)**

radical: anion | electron affinity (kJ/mol)
CC(C)C(C)O[O]: CC(C)C(C)O[O-] | 123